## Isomers (computed, isolated molecules, 298.15 K)

### C13H13NO4 (±0.012 eV)

isomer: enthalpy above the lowest of these (eV)
- CC(=O)C/C=C/[C@H](C=O)c1ccc([N+](=O)[O-])cc1: 0.011
- CC(=O)C/C=C\[C@H](C=O)c1ccc([N+](=O)[O-])cc1: 0.000

### C14H27NO3 (±0.03 eV)

- CO[C@]12[C@H](CCC[C@H](N)C1(O)O)C[C@H]2C(C)(C)C: 1.971
- CC(=O)OC[C@H](C(=O)NCC(C)(C)C)C(C)(C)C: 0.000

### C11H14O3 (±0.03 eV)

- O=C(CCc1ccccc1)OCCO: 0.076
- C[C@H](CO)OC(=O)Cc1ccccc1: 0.000

### C7H11BO3 (±0.009 eV)

- C=C[C@H]1CC[C@@H](B(O)O)C1=O: 0.010
- C=C[C@H]1CC[C@H](B(O)O)C1=O: 0.000

### C6H10FN (±0.016 eV)

- CN(C)CC#CCF: 1.419
- C=CC[N@]1C[C@H]1CF: 1.008
- C=C(C)N1C[C@H]1CF: 0.692
- C=C(C)[C@H]1N[C@H]1CF: 0.576
- N[C@H]1C[C@H]1/C=C/CF: 0.548
- C=C(/C=C/F)N(C)C: 0.542
- N/C(=C\CF)C1CC1: 0.280
- N/C=C\[C@H]1C[C@@H]1CF: 0.267
- N=C(CF)CC1CC1: 0.264
- C=C(/C=C/CN)CF: 0.201
- C=C(/C=C/CF)CN: 0.200
- C=CCCC(=N)CF: 0.000

### C8H13BO3 (±0.01 eV)

- O=C(/C=C\C1CCC1)CB(O)O: 0.106
- O=C(/C=C/C1CCC1)CB(O)O: 0.000

### C13H24NO5P (±0.013 eV)

- CO[C@H]1O[C@H](/C=N\O)C[C@H](C(=O)CP(C)C)[C@H]1CCO: 0.088
- CO[C@H]1O[C@H](/C=N/O)C[C@@H](C(=O)CP(C)C)[C@H]1CCO: 0.071
- CO[C@H]1O[C@@H](/C=N/O)C[C@H](C(=O)CP(C)C)[C@@H]1CCO: 0.009
- CO[C@H]1O[C@@H](/C=N/O)C[C@H](C(=O)CP(C)C)[C@H]1CCO: 0.000

### C14H26N2O3 (±0.013 eV)

- OCC[C@H]1CCC[C@H]1N(CC/C=N/O)[C@@H]1CCOC1: 0.194
- OCC[C@H]1CCC[C@H]1N(CC/C=N/O)[C@H]1CCOC1: 0.153
- OCC[C@H]1CCC[C@H]1N(CC/C=N\O)[C@H]1CCOC1: 0.116
- OCC[C@H]1CCC[C@@H]1N(CC/C=N/O)[C@H]1CCOC1: 0.000